Enthalpies of isomers, calculated (gas phase, 298.15 K)

C11H15NO2 (±0.2 kcal/mol):

| isomer | enthalpy above the lowest of these (kcal/mol) |
| --- | --- |
| CO/C(Cc1ccc(C)cc1)=N/CO | 0.0 |
| CO/C(Cc1ccc(C)cc1)=N\CO | 3.4 |

C10H9ClO2 (±0.2 kcal/mol):

| isomer | enthalpy above the lowest of these (kcal/mol) |
| --- | --- |
| O=C(/C=C/O)Cc1ccc(Cl)cc1 | 8.0 |
| O=C(/C=C\O)Cc1ccc(Cl)cc1 | 0.0 |

C10H16BrNO2 (±0.6 kcal/mol):

| isomer | enthalpy above the lowest of these (kcal/mol) |
| --- | --- |
| CCO[C@@]1(Br)CCC[C@@H]2C[C@@]21/C=N/O | 81.7 |
| CO/C(=C\Br)[C@@]1(C(C)=O)CCCNC1 | 56.6 |
| CC(=O)[C@@H]1C[C@@H](Br)[C@H](C(N)=O)[C@@H](C)C1 | 0.0 |